Computed binding of pairs of molecules (isolated molecules, best geometry found, against the relaxed molecules far apart, from a machine-learned potential, ±0.4 kJ/mol)

pair: binding energy (kJ/mol); closest contact
C=C(C)N1CC1 with C: 7.0; H···H 2.55 Å
BrCCCBr with S: 11.8; H···H 2.81 Å
N[C@@](O)(F)CCl with FC(F)F: 18.1; H···F 2.19 Å
C/N=C/CCF with CNC: 26.7; N···H 2.23 Å
Cl with C=CC=O: 27.3; H···O 1.83 Å
c1cnc[nH]1 with C1CO1: 28.3; H···O 1.92 Å
C#CCC(=O)F with CC(N)=O: 37.2; O···H 2.12 Å
COC[SiH2]C with O=c1cc[nH]c(=O)[nH]1: 42.5; O···H 1.83 Å